Conformers, calculated (isolated molecules, atoms numbered as in the SMILES, hydrogens last, ±0.1 kcal/mol):

**Cc1nc(O)cc(CCCc2ccncc2)c1SCC(N)=O**

conformer: shape | energy above the lowest (kcal/mol)
1: N3-C4-O5-H26 0°; C6-C7-C8-C9 102°; C7-C8-C9-C10 173°; C8-C9-C10-C11 -59°; C9-C10-C11-C12 -67° | 0.00
2: N3-C4-O5-H26 -1°; C6-C7-C8-C9 103°; C7-C8-C9-C10 -61°; C8-C9-C10-C11 -61°; C9-C10-C11-C12 125° | 0.62
3: N3-C4-O5-H26 1°; C6-C7-C8-C9 -102°; C7-C8-C9-C10 60°; C8-C9-C10-C11 61°; C9-C10-C11-C12 53° | 0.70
4: N3-C4-O5-H26 -1°; C6-C7-C8-C9 17°; C7-C8-C9-C10 171°; C8-C9-C10-C11 61°; C9-C10-C11-C12 75° | 0.81
5: N3-C4-O5-H26 -1°; C6-C7-C8-C9 0°; C7-C8-C9-C10 178°; C8-C9-C10-C11 -64°; C9-C10-C11-C12 102° | 1.21

**Cc1nc(O)ccc1CCO**

1: N3-C4-O5-H15 0°; C7-C8-C9-C10 79°; C8-C9-C10-O11 60°; C9-C10-O11-H22 -63° | 0.00
2: N3-C4-O5-H15 0°; C7-C8-C9-C10 88°; C8-C9-C10-O11 179°; C9-C10-O11-H22 179° | 0.74
3: N3-C4-O5-H15 0°; C7-C8-C9-C10 -82°; C8-C9-C10-O11 -66°; C9-C10-O11-H22 173° | 0.83
4: N3-C4-O5-H15 0°; C7-C8-C9-C10 88°; C8-C9-C10-O11 177°; C9-C10-O11-H22 64° | 0.94
5: N3-C4-O5-H15 0°; C7-C8-C9-C10 87°; C8-C9-C10-O11 -177°; C9-C10-O11-H22 -64° | 0.95

**Cc1nc(OC(=O)[C@H]2CC[C@@H](/C=N\O)CC2)c(O)cc1N**

1: N3-C4-O5-C6 -77°; C4-O5-C6-O7 -5°; O5-C6-C8-C9 51°; C10-C11-C12-N13 -80°; C12-N13-O14-H32 -179°; C6 on C8 axial; C12 on C11 equatorial | 0.00
2: N3-C4-O5-C6 -76°; C4-O5-C6-O7 -7°; O5-C6-C8-C9 51°; C10-C11-C12-N13 -154°; C12-N13-O14-H32 179°; C6 on C8 axial; C12 on C11 equatorial | 0.22
3: N3-C4-O5-C6 -76°; C4-O5-C6-O7 -6°; O5-C6-C8-C9 51°; C10-C11-C12-N13 -122°; C12-N13-O14-H32 180°; C6 on C8 axial; C12 on C11 equatorial | 0.52
4: N3-C4-O5-C6 -72°; C4-O5-C6-O7 -13°; O5-C6-C8-C9 -179°; C10-C11-C12-N13 64°; C12-N13-O14-H32 -179°; C6 on C8 axial; C12 on C11 equatorial | 2.51

**Cc1nc(OC(=O)[C@H]2CC[C@H](/C=N/O)CC2)c(O)cc1N**

1: N3-C4-O5-C6 129°; C4-O5-C6-O7 12°; O5-C6-C8-C9 75°; C10-C11-C12-N13 -3°; C12-N13-O14-H32 180°; C6 on C8 equatorial; C12 on C11 equatorial; hydrogen bond O18-H···O7 1.79 Å | 0.00
2: N3-C4-O5-C6 132°; C4-O5-C6-O7 8°; O5-C6-C8-C9 170°; C10-C11-C12-N13 120°; C12-N13-O14-H32 -180°; C6 on C8 equatorial; C12 on C11 equatorial; hydrogen bond O18-H···O7 1.79 Å | 0.03
3: N3-C4-O5-C6 131°; C4-O5-C6-O7 10°; O5-C6-C8-C9 -38°; C10-C11-C12-N13 -122°; C12-N13-O14-H32 179°; C6 on C8 equatorial; C12 on C11 equatorial; hydrogen bond O18-H···O7 1.78 Å | 0.63
4: N3-C4-O5-C6 -77°; C4-O5-C6-O7 -8°; O5-C6-C8-C9 -68°; C10-C11-C12-N13 118°; C12-N13-O14-H32 -180°; C6 on C8 equatorial; C12 on C11 equatorial | 1.81
5: N3-C4-O5-C6 76°; C4-O5-C6-O7 8°; O5-C6-C8-C9 -53°; C10-C11-C12-N13 -3°; C12-N13-O14-H32 180°; C6 on C8 equatorial; C12 on C11 equatorial | 2.00

**Cc1nc(OC(=O)[C@H]2CC[C@H](/C=N\O)CC2)c(O)cc1N**

1: N3-C4-O5-C6 129°; C4-O5-C6-O7 10°; O5-C6-C8-C9 73°; C10-C11-C12-N13 82°; C12-N13-O14-H32 178°; C6 on C8 equatorial; C12 on C11 equatorial; hydrogen bond O18-H···O7 1.80 Å | 0.00
2: N3-C4-O5-C6 -130°; C4-O5-C6-O7 -11°; O5-C6-C8-C9 159°; C10-C11-C12-N13 82°; C12-N13-O14-H32 178°; C6 on C8 equatorial; C12 on C11 equatorial; hydrogen bond O18-H···O7 1.79 Å | 0.02
3: N3-C4-O5-C6 -131°; C4-O5-C6-O7 -8°; O5-C6-C8-C9 64°; C10-C11-C12-N13 81°; C12-N13-O14-H32 178°; C6 on C8 equatorial; C12 on C11 equatorial; hydrogen bond O18-H···O7 1.79 Å | 0.24
4: N3-C4-O5-C6 131°; C4-O5-C6-O7 9°; O5-C6-C8-C9 -63°; C10-C11-C12-N13 155°; C12-N13-O14-H32 -178°; C6 on C8 equatorial; C12 on C11 equatorial; hydrogen bond O18-H···O7 1.79 Å | 0.51
5: N3-C4-O5-C6 -71°; C4-O5-C6-O7 -12°; O5-C6-C8-C9 161°; C10-C11-C12-N13 82°; C12-N13-O14-H32 178°; C6 on C8 equatorial; C12 on C11 equatorial | 1.39

**Cc1nc(OC(=O)n2nncc2N(C)C)ccc1C(F)F**

1: N3-C4-O5-C6 -26°; C4-O5-C6-O7 130°; O5-C6-N8-N9 -18°; C11-C12-N13-C14 -7°; C17-C18-C19-F20 -3° | 0.00
2: N3-C4-O5-C6 -67°; C4-O5-C6-O7 -11°; O5-C6-N8-N9 5°; C11-C12-N13-C14 10°; C17-C18-C19-F20 -9° | 0.10
3: N3-C4-O5-C6 -66°; C4-O5-C6-O7 -11°; O5-C6-N8-N9 6°; C11-C12-N13-C14 -121°; C17-C18-C19-F20 -114° | 0.12
4: N3-C4-O5-C6 65°; C4-O5-C6-O7 13°; O5-C6-N8-N9 10°; C11-C12-N13-C14 9°; C17-C18-C19-F20 127° | 0.84
5: N3-C4-O5-C6 66°; C4-O5-C6-O7 11°; O5-C6-N8-N9 7°; C11-C12-N13-C14 -120°; C17-C18-C19-F20 120° | 0.90